Electron affinities of radicals (computed, isolated molecules, 298.15 K, from a machine-learned potential, ±0.6 kcal/mol)

radical,anion,electron affinity (kcal/mol)
N[C](C(=O)NCC1CCC1)c1ccc(N)cc1,Nc1ccc([C-](N)C(=O)NCC2CCC2)cc1,27.7
N[C](C(=O)NCCO)c1ccc(N)cc1,Nc1ccc([C-](N)C(=O)NCCO)cc1,39.0
[NH]C(C(=O)NCC1CCC1)c1ccc(N)cc1,[NH-]C(C(=O)NCC1CCC1)c1ccc(N)cc1,40.0
[NH]CNC(=O)C(N)[N+](=O)[O-],[NH-]CNC(=O)C(N)[N+](=O)[O-],40.1
[NH]c1ccc(C(N)C(=O)NCCO)cc1,[NH-]c1ccc(C(N)C(=O)NCCO)cc1,45.4
[NH]c1ccc(C(N)C(=O)NCC2CCC2)cc1,[NH-]c1ccc(C(N)C(=O)NCC2CCC2)cc1,46.7
Nc1ccc(C(N)C(=O)NCC[O])cc1,Nc1ccc(C(N)C(=O)NCC[O-])cc1,57.2
Nc1ccc(C(N)C(=O)[N]CC2CCC2)cc1,Nc1ccc(C(N)C(=O)[N-]CC2CCC2)cc1,66.8
Nc1ccc(C(N)C(=O)[N]CCO)cc1,Nc1ccc(C(N)C(=O)[N-]CCO)cc1,74.3
NC[N]C(=O)C(N)[N+](=O)[O-],NC[N-]C(=O)C(N)[N+](=O)[O-],81.5